**Calculated geometry (gas phase, Å, at the energy minimum)**

FC(F)(F)Oc1cscc1CCC[C@@H]1C[C@@H]2CC[C@@H]2N1, C14H18F3NOS:

38
C14H18F3NOS
C -0.97 -2.76 -4.38
H -1.03 -3.79 -4.68
H 1.32 3.27 4.31
C -1.11 -0.81 -3.08
C -0.57 0.55 0.50
H -1.41 1.05 -2.09
C 0.50 0.35 1.56
H 2.86 2.51 4.75
H 1.76 0.35 4.22
C 1.61 1.18 3.53
H -0.53 0.66 3.47
C -1.32 -2.21 -3.18
F -3.39 -3.93 -1.04
H 3.50 0.74 2.41
C -0.30 -0.24 -0.77
H 0.67 0.05 -1.18
H -0.33 0.70 -4.47
H 2.31 0.18 0.58
C -3.08 -3.35 -2.18
C 0.24 1.13 2.85
H 0.56 -0.72 1.80
C 2.69 2.80 2.57
N 1.81 0.87 1.12
C 2.09 2.58 3.98
H -2.35 -0.28 -1.43
F -3.27 -4.23 -3.16
C 2.56 1.27 2.30
S -0.37 -1.55 -5.42
H -0.10 2.14 2.60
H -1.54 0.25 0.91
H -0.62 1.61 0.27
F -3.92 -2.34 -2.39
C -0.59 -0.32 -4.24
O -1.79 -2.95 -2.10
H 2.03 3.35 1.91
H -0.25 -1.31 -0.54
H 3.69 3.22 2.52
C -1.37 -0.01 -1.83

Rotational constants (GHz): 0.548, 0.118, 0.103

FC(F)(F)Oc1cscc1CCC[C@@H]1C[C@H]2CC[C@H]2N1, C14H18F3NOS:

38
C14H18F3NOS
H 0.65 0.01 -0.38
F 0.90 -2.22 4.13
H 0.73 2.83 -1.50
C 0.49 -2.13 -2.30
H 1.87 2.13 -0.35
H -1.78 -0.42 -3.24
H 0.58 -0.83 -4.11
C -0.03 2.64 0.50
H -1.69 -2.60 -2.13
H 0.58 -2.99 -2.96
C 1.29 0.33 -2.40
H -1.04 -1.80 -0.69
H 1.25 -2.20 -1.52
C -1.29 -1.70 2.09
C 0.83 2.13 -0.66
O 1.03 -1.00 2.27
H -2.79 1.40 1.40
H -0.20 2.44 2.64
F 2.74 -1.27 3.55
C -2.15 0.56 1.61
S -2.81 -1.01 1.75
H 1.11 1.52 1.94
C 0.48 0.75 -1.17
C -0.33 -0.73 2.09
C -0.99 -0.52 -2.51
F 1.10 -0.09 4.30
H 1.37 1.19 -3.07
C 0.07 1.81 1.78
H 0.29 3.66 0.73
C -0.79 0.58 1.81
H -1.07 2.72 0.18
H -1.16 -2.75 2.26
C 1.43 -1.14 3.55
H 2.30 0.00 -2.13
C -0.95 -1.89 -1.77
C 0.46 -0.77 -3.03
H -1.57 0.67 -0.94
N -0.89 0.69 -1.69

Rotational constants (GHz): 0.426, 0.219, 0.210

c1ccc2c(c1)ccc1ccncc12, C13H9N:

23
C13H9N
C -0.39 0.57 0.21
C -0.72 1.81 0.79
C 0.95 0.02 0.22
H 0.34 -2.91 -1.44
C -2.01 2.29 0.76
H 2.74 -2.68 -0.81
C 1.20 -1.23 -0.38
H -1.94 -1.99 -1.46
H 4.52 -1.35 0.27
C 2.51 -1.73 -0.35
C -1.42 -0.18 -0.40
H -2.23 3.25 1.21
H -3.51 -0.25 -0.90
C -3.03 1.55 0.15
C 3.50 -0.99 0.24
H -4.04 1.94 0.12
N 3.29 0.21 0.82
C -2.74 0.34 -0.43
H 1.92 1.64 1.28
C -1.13 -1.44 -1.00
H 0.05 2.40 1.27
C 2.05 0.68 0.80
C 0.12 -1.96 -0.99

Rotational constants (GHz): 1.630, 0.560, 0.417

N[C@@H]1CCC=C1C1CCC1, C9H15N:

25
C9H15N
C 0.22 1.16 0.02
H 0.34 0.62 2.13
H -1.82 -0.38 -1.54
N -2.30 -0.66 0.44
C 0.03 -0.22 -0.48
C -1.35 -0.83 -0.65
C -1.05 -2.31 -0.90
H 0.78 3.49 1.16
H 0.42 -2.39 -2.51
H 2.36 0.98 0.39
H -1.88 -0.98 1.31
C 0.39 -2.36 -1.42
H -1.11 -2.82 0.07
H 2.01 2.34 -0.71
C 0.97 -1.07 -0.91
C 1.17 2.51 1.40
H 0.93 -3.24 -1.07
H -0.94 1.82 1.87
H 2.03 -0.85 -0.94
H -1.78 -2.78 -1.56
H 1.87 2.59 2.23
H -0.42 1.85 -0.56
C 1.64 1.76 0.13
H -2.53 0.32 0.57
C 0.03 1.47 1.53

Rotational constants (GHz): 2.476, 0.918, 0.721

CC[C@@H]1CC[C@@H]2CCC[C@@]2(O)N1, C10H19NO:

31
C10H19NO
H -1.32 1.40 1.10
H -1.03 -1.29 2.48
O -0.11 -1.49 0.07
H -2.81 -2.06 1.20
H -3.71 -0.57 1.39
H 2.27 1.92 0.75
C 2.18 -0.64 -2.45
H -2.48 -1.30 -1.03
C -0.78 0.45 1.25
C 1.23 1.68 0.54
C 1.14 1.06 -0.86
H 3.03 -1.30 -2.61
C -2.73 -0.98 1.14
N -0.24 0.62 -1.11
H 3.19 0.53 -0.96
H 1.32 1.86 -1.58
C 0.65 0.79 1.64
C -1.63 -0.46 2.11
H 2.18 -0.75 -0.30
H -2.05 0.06 2.97
H 0.67 2.62 0.54
H -0.33 0.22 -2.04
C -2.30 -0.54 -0.28
H 2.20 0.12 -3.24
H 0.68 1.30 2.60
C -0.81 -0.23 -0.11
H -2.81 0.37 -0.58
H 1.23 -0.13 1.74
C 2.23 0.01 -1.08
H -0.31 -2.03 -0.70
H 1.28 -1.23 -2.58

Rotational constants (GHz): 1.644, 0.749, 0.625

CC[C@@H]1CC[C@H]2CCC[C@@]2(O)N1, C10H19NO:

31
C10H19NO
O -1.85 1.62 0.65
C -0.35 -1.99 -2.02
H -0.35 -2.35 0.67
H -1.22 0.43 -1.46
C 0.51 -1.76 0.33
H 1.02 -0.51 -1.32
C 0.31 1.41 2.54
C -0.72 -1.31 -3.33
C -0.66 0.89 0.42
H -1.60 -0.68 -3.22
H -1.20 -2.55 -1.63
H 1.21 1.51 -0.48
H 1.83 -0.25 1.10
C -0.18 0.22 1.71
H 1.00 1.10 3.32
H 2.04 2.29 1.54
C 0.96 2.37 1.51
H -0.54 1.89 3.01
C 0.12 -1.03 -0.94
C 0.42 1.95 0.13
H 0.10 -0.69 -3.70
H 0.46 -2.71 -2.20
H -0.95 -2.05 -4.10
H 0.71 3.40 1.74
C 0.93 -0.78 1.42
N -0.94 -0.08 -0.63
H -1.02 -0.30 2.17
H 1.20 -1.31 2.34
H -0.02 2.77 -0.43
H 1.32 -2.46 0.11
H -2.54 0.96 0.75

Rotational constants (GHz): 1.668, 0.665, 0.573